Conformers, computed (gas phase, atoms numbered as in the SMILES, hydrogens last, from a machine-learned potential, ±0.004 eV)

**NC(=O)[C@@H]1C[C@H]1C1CCC1**

conformer  shape                                                  relative energy (eV)
1          H11-N1-C2-O3 6°; N1-C2-C4-C5 -150°; C5-C6-C7-C8 -95°   0.000
2          H11-N1-C2-O3 6°; N1-C2-C4-C5 -148°; C5-C6-C7-C8 35°    0.019
3          H11-N1-C2-O3 -167°; N1-C2-C4-C5 30°; C5-C6-C7-C8 -94°  0.124
4          H11-N1-C2-O3 -167°; N1-C2-C4-C5 29°; C5-C6-C7-C8 36°   0.143

**NC(=O)[C@@H]1C[C@H]1[C@@H]1CO1**

conformer  shape                                                    relative energy (eV)
1          H10-N1-C2-O3 -170°; N1-C2-C4-C5 -145°; C5-C6-C7-C8 118°  0.000
2          H10-N1-C2-O3 9°; N1-C2-C4-C5 -152°; C5-C6-C7-C8 -130°    0.042
3          H10-N1-C2-O3 177°; N1-C2-C4-C5 -147°; C5-C6-C7-C8 9°     0.090
4          H10-N1-C2-O3 159°; N1-C2-C4-C5 9°; C5-C6-C7-C8 112°      0.136

**NC(=O)[C@@H]1C[C@H]1[C@H]1CO1**

conformer  shape                                                    relative energy (eV)
1          H10-N1-C2-O3 -172°; N1-C2-C4-C5 -147°; C5-C6-C7-C8 -45°  0.000
2          H10-N1-C2-O3 -6°; N1-C2-C4-C5 -148°; C5-C6-C7-C8 -168°   0.073

**NC(=O)[C@@H]1C[C@@H]1CCO**

conformer  shape                                                                                                                       relative energy (eV)
1          H10-N1-C2-O3 6°; N1-C2-C4-C5 -159°; C5-C6-C7-C8 -147°; C6-C7-C8-O9 -178°; C7-C8-O9-H20 -61°                                 0.000
2          H10-N1-C2-O3 169°; N1-C2-C4-C5 -162°; C5-C6-C7-C8 80°; C6-C7-C8-O9 176°; C7-C8-O9-H20 59°                                   0.031
3          H10-N1-C2-O3 169°; N1-C2-C4-C5 -23°; C5-C6-C7-C8 -162°; C6-C7-C8-O9 83°; C7-C8-O9-H20 -49°; hydrogen bond O9-H···O3 1.95 Å  0.050
4          H10-N1-C2-O3 4°; N1-C2-C4-C5 -172°; C5-C6-C7-C8 -52°; C6-C7-C8-O9 63°; C7-C8-O9-H20 -92°; hydrogen bond O9-H···O3 1.87 Å    0.076

**NC(=O)[C@@H]1C[C@@H]1O**

conformer  shape                                                                                 relative energy (eV)
1          H8-N1-C2-O3 2°; N1-C2-C4-C5 -147°; C5-C6-O7-H14 -46°; hydrogen bond O7-H···O3 1.89 Å  0.000
2          H8-N1-C2-O3 -11°; N1-C2-C4-C5 50°; C5-C6-O7-H14 74°; hydrogen bond N1-H···O7 2.00 Å   0.166

**NC(=O)[C@@H]1C[C@H]1O**

conformer  shape                                                   relative energy (eV)
1          H8-N1-C2-O3 169°; N1-C2-C4-C5 -152°; C5-C6-O7-H14 -76°  0.000
2          H8-N1-C2-O3 178°; N1-C2-C4-C5 -57°; C5-C6-O7-H14 149°   0.173